## Conformers, calculated (gas phase, atoms numbered as in the SMILES, hydrogens last, machine-learned potential, ±0.004 eV)

### CC(=O)CNC(=S)NS(C)(=O)=O

conformer: shape | ΔE (eV)
1: C1-C2-C4-N5 162°; C2-C4-N5-C6 -72°; C4-N5-C6-S7 -11°; N5-C6-N8-S9 -39°; C6-N8-S9-C10 -59°; hydrogen bond N5-H···O11 1.96 Å | 0.000
2: C1-C2-C4-N5 -176°; C2-C4-N5-C6 -174°; C4-N5-C6-S7 0°; N5-C6-N8-S9 -24°; C6-N8-S9-C10 -65°; hydrogen bond N5-H···O11 2.02 Å | 0.077
3: C1-C2-C4-N5 174°; C2-C4-N5-C6 151°; C4-N5-C6-S7 4°; N5-C6-N8-S9 22°; C6-N8-S9-C10 64°; hydrogen bond N5-H···O12 2.00 Å | 0.088
4: C1-C2-C4-N5 -160°; C2-C4-N5-C6 74°; C4-N5-C6-S7 7°; N5-C6-N8-S9 -26°; C6-N8-S9-C10 -65°; hydrogen bond N5-H···O12 2.00 Å | 0.131
5: C1-C2-C4-N5 -1°; C2-C4-N5-C6 -83°; C4-N5-C6-S7 2°; N5-C6-N8-S9 29°; C6-N8-S9-C10 65°; hydrogen bond N5-H···O12 1.95 Å | 0.149

### CC(=O)CNC(=S)N[SiH3]

1: C1-C2-C4-N5 179°; C2-C4-N5-C6 -179°; C4-N5-C6-S7 0°; N5-C6-N8-Si9 -180° | 0.000
2: C1-C2-C4-N5 -162°; C2-C4-N5-C6 85°; C4-N5-C6-S7 14°; N5-C6-N8-Si9 -179° | 0.090
3: C1-C2-C4-N5 -177°; C2-C4-N5-C6 -173°; C4-N5-C6-S7 -2°; N5-C6-N8-Si9 13° | 0.130
4: C1-C2-C4-N5 38°; C2-C4-N5-C6 60°; C4-N5-C6-S7 -169°; N5-C6-N8-Si9 180° | 0.159
5: C1-C2-C4-N5 -149°; C2-C4-N5-C6 -87°; C4-N5-C6-S7 -149°; N5-C6-N8-Si9 -179°; hydrogen bond N8-H···O3 2.00 Å | 0.203

19
CC(=O)CNC(=S)N[SiH3] conformer 1, 0.000 eV
C 2.4064 1.5612 2.3965
C 1.5307 1.4716 1.1812
O 1.3974 2.3860 0.3969
C 0.8028 0.1606 0.9774
N -0.0023 0.2482 -0.2041
C -0.7821 -0.7539 -0.6388
S -0.9005 -2.2270 0.1359
N -1.5006 -0.5257 -1.7711
Si -2.5633 -1.7499 -2.4328
H 1.8005 1.4376 3.2942
H 2.9088 2.5223 2.4196
H 3.1396 0.7551 2.3886
H 1.5320 -0.6511 0.9043
H 0.1935 -0.0600 1.8581
H 0.0535 1.1287 -0.6950
H -1.4125 0.3806 -2.2057
H -1.8328 -2.9450 -2.8715
H -3.6606 -2.0893 -1.5188
H -3.1107 -1.0497 -3.6149

19
CC(=O)CNC(=S)N[SiH3] conformer 2, 0.090 eV
C -0.2270 3.3298 0.4717
C 0.5170 2.0320 0.3572
O 1.2338 1.5964 1.2282
C 0.3351 1.2716 -0.9501
N 0.7270 -0.1071 -0.8385
C -0.1441 -1.0388 -0.3701
S -1.7849 -0.7972 -0.2112
N 0.3873 -2.2442 -0.0478
Si -0.6163 -3.5583 0.5346
H -1.2857 3.1032 0.6075
H 0.1364 3.8993 1.3208
H -0.1344 3.9113 -0.4456
H 0.9425 1.7641 -1.7130
H -0.7045 1.3139 -1.2678
H 1.6926 -0.2527 -0.5890
H 1.3814 -2.3648 -0.1723
H -1.2644 -3.2345 1.8104
H 0.3931 -4.6174 0.7480
H -1.5849 -4.0066 -0.4730

19
CC(=O)CNC(=S)N[SiH3] conformer 3, 0.130 eV
C -2.0084 2.3915 -1.4154
C -0.8971 1.6443 -0.7380
O 0.0597 2.1971 -0.2394
C -1.0263 0.1376 -0.7101
N 0.0722 -0.4169 0.0257
C 0.2982 -1.7416 0.1066
S -0.6992 -2.8732 -0.5935
N 1.4141 -2.0989 0.8203
Si 2.3866 -1.1232 1.8815
H -2.9464 2.2061 -0.8920
H -1.7904 3.4542 -1.4175
H -2.1317 2.0318 -2.4367
H -1.9835 -0.1433 -0.2647
H -1.0497 -0.2430 -1.7357
H 0.7721 0.2610 0.2980
H 1.5343 -3.0998 0.8151
H 2.8567 0.0713 1.1550
H 1.6262 -0.6756 3.0620
H 3.5124 -1.9794 2.2788

19
CC(=O)CNC(=S)N[SiH3] conformer 4, 0.159 eV
C 1.8216 -1.3993 0.4394
C 0.4592 -1.8365 -0.0180
O 0.2718 -2.4845 -1.0218
C -0.7333 -1.4279 0.8497
N -0.6219 -0.0999 1.4010
C -0.5181 1.0249 0.6567
S -0.1243 2.4957 1.3324
N -0.7335 0.9157 -0.6778
Si -0.6198 2.3261 -1.7212
H 1.9507 -1.5894 1.5047
H 2.5802 -1.9209 -0.1346
H 1.9271 -0.3227 0.2930
H -1.6422 -1.5496 0.2586
H -0.7936 -2.1301 1.6812
H -0.4060 0.0260 2.3735
H -1.0008 0.0194 -1.0574
H -1.6229 3.3416 -1.3829
H 0.7411 2.8742 -1.7375
H -0.9353 1.7374 -3.0390

### CC(=O)CNC(=S)N[Si](C)(C)C

1: C1-C2-C4-N5 180°; C2-C4-N5-C6 -179°; C4-N5-C6-S7 0°; N5-C6-N8-Si9 -180°; C6-N8-Si9-C10 -64° | 0.000
2: C1-C2-C4-N5 -175°; C2-C4-N5-C6 -172°; C4-N5-C6-S7 -3°; N5-C6-N8-Si9 14°; C6-N8-Si9-C10 178° | 0.043
3: C1-C2-C4-N5 -178°; C2-C4-N5-C6 -180°; C4-N5-C6-S7 -1°; N5-C6-N8-Si9 3°; C6-N8-Si9-C10 59° | 0.043
4: C1-C2-C4-N5 158°; C2-C4-N5-C6 -74°; C4-N5-C6-S7 -13°; N5-C6-N8-Si9 -179°; C6-N8-Si9-C10 -65° | 0.079
5: C1-C2-C4-N5 180°; C2-C4-N5-C6 -179°; C4-N5-C6-S7 179°; N5-C6-N8-Si9 179°; C6-N8-Si9-C10 -180° | 0.139

### CC(=O)NC(=S)NC(C)C

1: C1-C2-N4-C5 -177°; C2-N4-C5-S6 179°; N4-C5-N7-C8 179°; C5-N7-C8-C9 -83°; hydrogen bond N7-H···O3 1.85 Å | 0.000
2: C1-C2-N4-C5 -178°; C2-N4-C5-S6 180°; N4-C5-N7-C8 -180°; C5-N7-C8-C9 -64°; hydrogen bond N7-H···O3 1.82 Å | 0.140